Reaction thermochemistry (computed, isolated molecules, 298.15 K, from a machine-learned potential, ±0.03 eV)

reaction: type; reaction enthalpy (eV); Gibbs energy of reaction (eV)
C#Cc1cccc2cc(Br)[nH]c12 + ClCl ⇌ C#Cc1cccc2c(Cl)c(Br)[nH]c12 + Cl: chlorination of the aromatic ring; -1.156; -1.140
C#Cc1cccc2cc(Br)[nH]c12 + O[N+](=O)[O-] ⇌ C#Cc1ccc([N+](=O)[O-])c2cc(Br)[nH]c12 + O: nitration of the aromatic ring with nitric acid; -1.311; -1.244
C#Cc1cccc2cc(Br)[nH]c12 + ClCl ⇌ C#Cc1cc(Cl)cc2cc(Br)[nH]c12 + Cl: chlorination of the aromatic ring; -1.241; -1.221
C#Cc1cccc2cc(Br)[nH]c12 + Cl ⇌ C#Cc1cccc2cc(Cl)[nH]c12 + Br: exchange of bromine for chlorine; 0.046; 0.046